Conformers, calculated (isolated molecules, atoms numbered as in the SMILES, hydrogens last, ±0.4 kJ/mol):

**O=S(=O)(N[C@H]1CCOS1)[C@H]1CS[C@H]2CCCS[C@@H]2C1**

conformer	shape	relative energy (kJ/mol)
1	O1-S2-N4-C5 -150°; S2-N4-C5-C6 113°; O1-S2-C10-C11 170°; S2 on C10 axial; C14 on C13 equatorial; S17 on C18 equatorial; S12 on C13 equatorial; C19 on C18 equatorial	0.0
2	O1-S2-N4-C5 10°; S2-N4-C5-C6 170°; O1-S2-C10-C11 -77°; S2 on C10 axial; C14 on C13 equatorial; S17 on C18 equatorial; S12 on C13 equatorial; C19 on C18 equatorial	11.7
3	O1-S2-N4-C5 -129°; S2-N4-C5-C6 72°; O1-S2-C10-C11 50°; S2 on C10 axial; C14 on C13 equatorial; S17 on C18 equatorial; S12 on C13 equatorial; C19 on C18 equatorial	14.9
4	O1-S2-N4-C5 -133°; S2-N4-C5-C6 73°; O1-S2-C10-C11 52°; S2 on C10 axial; C14 on C13 equatorial; S17 on C18 equatorial; S12 on C13 equatorial; C19 on C18 equatorial	15.0
5	O1-S2-N4-C5 -139°; S2-N4-C5-C6 74°; O1-S2-C10-C11 -61°; S2 on C10 axial; C14 on C13 equatorial; S17 on C18 equatorial; S12 on C13 equatorial; C19 on C18 equatorial	19.1

**O=S(=O)(N[C@H]1CCOS1)[C@H]1CS[C@@H]2CCCS[C@H]2C1**

conformer	shape	relative energy (kJ/mol)
1	O1-S2-N4-C5 -2°; S2-N4-C5-C6 74°; O1-S2-C10-C11 52°; S2 on C10 equatorial; C14 on C13 equatorial; S17 on C18 equatorial; S12 on C13 equatorial; C19 on C18 equatorial	0.0
2	O1-S2-N4-C5 -9°; S2-N4-C5-C6 177°; O1-S2-C10-C11 175°; S2 on C10 equatorial; C14 on C13 equatorial; S17 on C18 equatorial; S12 on C13 equatorial; C19 on C18 equatorial	0.1
3	O1-S2-N4-C5 -21°; S2-N4-C5-C6 108°; O1-S2-C10-C11 -69°; S2 on C10 equatorial; C14 on C13 equatorial; S17 on C18 equatorial; S12 on C13 equatorial; C19 on C18 equatorial	0.5
4	O1-S2-N4-C5 -13°; S2-N4-C5-C6 76°; O1-S2-C10-C11 177°; S2 on C10 equatorial; C14 on C13 equatorial; S17 on C18 equatorial; S12 on C13 equatorial; C19 on C18 equatorial	1.1
5	O1-S2-N4-C5 16°; S2-N4-C5-C6 179°; O1-S2-C10-C11 -75°; S2 on C10 equatorial; C14 on C13 equatorial; S17 on C18 equatorial; S12 on C13 equatorial; C19 on C18 equatorial	4.7